**Molecules in contact (calculated, gas phase, best geometry found, against the relaxed molecules far apart, ±0.1 kcal/mol)**

| pair | energy gained on contact (kcal/mol) |
| --- | --- |
| BrBr with S=C=S | 2.6 |
| CCCC(C)=O with C1CO1 | 6.0 |
| CC(C)[C@@H](F)Cl with CC(N)=O | 7.1 |
| O=C[O-] with NO | 22.3 |
| C=CCOC=N with CN | 4.5 |
| C#CC[C@@H]1C=N1 with CS | 3.5 |
| C=NCF with CC(=O)O | 10.2 |
| ClCC(Br)CCl with COC=O | 4.8 |